Relaxed molecules: calculated positions (bohr); atoms in the order of the SMILES, hydrogens last

atom x y z
C1 -0.010 -4.557 -3.976
C2 -0.955 -3.270 -2.019
C3 -3.734 -2.653 -1.909
O4 -4.169 -0.104 -1.177
C5 -3.161 1.608 -2.829
C6 -1.905 3.640 -2.032
C7 -1.355 4.165 0.643
C8 1.043 5.336 1.388
O9 -1.227 6.793 1.328
C10 0.635 -2.370 0.097
C11 3.081 -1.486 -0.351
C12 4.584 -0.597 1.606
C13 3.625 -0.581 4.046
Cl14 5.461 0.586 6.490
C15 1.196 -1.439 4.550
C16 -0.286 -2.312 2.570
H17 -1.203 -5.114 -5.538
H18 1.953 -5.117 -4.042
H19 -4.602 -3.039 -3.744
H20 -4.697 -3.789 -0.488
H21 -3.483 1.221 -4.817
H22 -1.248 4.994 -3.412
H23 -2.307 2.988 2.015
H24 1.799 4.969 3.254
H25 2.408 5.805 -0.064
H26 3.795 -1.438 -2.265
H27 6.465 0.109 1.247
H28 0.480 -1.403 6.461
H29 -2.188 -2.945 2.968

Bonds of each atom but hydrogen, with their lengths:
C1: C2 2.526, H17 2.043, H18 2.042
C2: C1 2.526, C3 2.849, C10 2.796
C3: C2 2.849, O4 2.687, H19 2.066, H20 2.058
O4: C3 2.687, C5 2.584
C5: O4 2.584, C6 2.518, H21 2.051
C6: C5 2.518, C7 2.781, H22 2.042
C7: C6 2.781, C8 2.771, O9 2.719, H23 2.043
C8: C7 2.771, O9 2.698, H24 2.047, H25 2.047
O9: C7 2.719, C8 2.698
C10: C2 2.796, C11 2.639, C16 2.640
C11: C10 2.639, C12 2.623, H26 2.043
C12: C11 2.623, C13 2.622, H27 2.041
C13: C12 2.622, Cl14 3.272, C15 2.625
Cl14: C13 3.272
C15: C13 2.625, C16 2.623, H28 2.041
C16: C10 2.640, C15 2.623, H29 2.044

Double bonds: C1=C2, C5=C6
Aromatic bonds: C10:C11, C10:C16, C11:C12, C12:C13, C13:C15, C15:C16

SMILES: C=C(CO/C=C\[C@H]1CO1)c1ccc(Cl)cc1

atom x y z
C1 -4.315 -6.200 0.473
C2 -2.675 -4.377 -0.939
O3 -1.518 -4.814 -2.843
O4 -2.654 -2.097 0.227
C5 -1.163 -0.240 -0.967
C6 1.416 0.114 0.077
C7 1.732 2.831 -0.595
C8 3.515 4.280 1.067
N9 4.824 6.130 -0.131
O10 3.762 3.827 3.304
C11 -0.634 1.960 0.673
H12 -6.233 -5.471 0.572
H13 -4.293 -8.013 -0.480
H14 -3.623 -6.398 2.398
H15 -1.549 -0.067 -2.972
H16 2.523 -1.042 1.325
H17 1.669 3.392 -2.571
H18 6.035 7.177 0.884
H19 4.584 6.495 -1.970
H20 -1.409 2.510 2.466

Bonds of each atom but hydrogen, with their lengths:
C1: C2 2.830, H12 2.054, H13 2.048, H14 2.055
C2: C1 2.830, O3 2.270, O4 2.561
O3: C2 2.270
O4: C2 2.561, C5 2.664
C5: O4 2.664, C6 2.805, C11 2.795, H15 2.049
C6: C5 2.805, C7 2.817, C11 2.822, H16 2.030
C7: C6 2.817, C8 2.836, C11 2.822, H17 2.055
C8: C7 2.836, N9 2.563, O10 2.296
N9: C8 2.563, H18 1.896, H19 1.890
O10: C8 2.296
C11: C5 2.795, C6 2.822, C7 2.822, H20 2.029

Double bonds: C2=O3, C8=O10

SMILES: CC(=O)O[C@@H]1[C@H]2[C@H](C(N)=O)[C@@H]12

atom x y z
C1 3.019 -0.282 1.209
P2 1.343 0.460 -1.722
C3 0.164 -2.691 -2.591
C4 -1.574 1.738 -0.445
N5 -1.712 2.471 1.845
O6 -4.086 3.552 2.348
H7 1.838 -1.347 2.515
H8 4.697 -1.375 0.733
H9 3.612 1.461 2.121
H10 -0.690 -3.667 -0.994
H11 1.740 -3.808 -3.305
H12 -1.222 -2.519 -4.105
H13 -3.184 2.004 -1.705
H14 -3.949 4.004 4.099

Bonds of each atom but hydrogen, with their lengths:
C1: P2 3.457, H7 2.058, H8 2.058, H9 2.055
P2: C1 3.457, C3 3.475, C4 3.431
C3: P2 3.475, H10 2.057, H11 2.059, H12 2.060
C4: P2 3.431, N5 2.408, H13 2.062
N5: C4 2.408, O6 2.657
O6: N5 2.657, H14 1.814

Double bond: C4=N5

SMILES: CP(C)/C=N/O

atom x y z
C1 7.003 0.332 6.613
C2 6.500 1.276 3.972
O3 7.613 3.045 3.035
N4 4.644 -0.070 2.736
C5 3.649 0.341 0.344
C6 4.446 2.234 -1.305
C7 3.186 2.325 -3.591
N8 1.329 0.742 -4.240
C9 0.728 -0.994 -2.512
C10 -1.427 -2.742 -3.122
C11 -3.898 -1.613 -2.245
C12 -5.067 -2.472 -0.050
C13 -7.314 -1.388 0.782
C14 -8.411 0.575 -0.573
C15 -7.248 1.450 -2.766
C16 -5.005 0.365 -3.593
N17 1.805 -1.272 -0.249
H18 8.480 1.477 7.451
H19 5.295 0.466 7.756
H20 7.595 -1.640 6.577
H21 3.802 -1.508 3.655
H22 5.940 3.522 -0.814
H23 3.687 3.742 -4.981
H24 -1.469 -3.035 -5.157
H25 -1.110 -4.541 -2.180
H26 -4.213 -3.994 1.015
H27 -8.204 -2.077 2.487
H28 -10.155 1.420 0.069
H29 -8.088 2.981 -3.826
H30 -4.087 1.057 -5.285

Bonds of each atom but hydrogen, with their lengths:
C1: C2 2.849, H18 2.048, H19 2.060, H20 2.059
C2: C1 2.849, O3 2.290, N4 2.605
O3: C2 2.290
N4: C2 2.605, C5 2.623, H21 1.903
C5: N4 2.623, C6 2.634, N17 2.521
C6: C5 2.634, C7 2.612, H22 2.033
C7: C6 2.612, N8 2.525, H23 2.047
N8: C7 2.525, C9 2.522
C9: N8 2.522, C10 2.841, N17 2.522
C10: C9 2.841, C11 2.855, H24 2.056, H25 2.055
C11: C10 2.855, C12 2.631, C16 2.637
C12: C11 2.631, C13 2.630, H26 2.045
C13: C12 2.630, C14 2.625, H27 2.043
C14: C13 2.625, C15 2.632, H28 2.042
C15: C14 2.632, C16 2.625, H29 2.043
C16: C11 2.637, C15 2.625, H30 2.046
N17: C5 2.521, C9 2.522

Double bond: C2=O3
Aromatic bonds: C5:C6, C5:N17, C6:C7, C7:N8, N8:C9, C9:N17, C11:C12, C11:C16, C12:C13, C13:C14, C14:C15, C15:C16

SMILES: CC(=O)Nc1ccnc(Cc2ccccc2)n1

atom x y z
F1 2.340 2.474 8.219
C2 2.262 1.953 5.735
C3 2.814 -0.466 4.933
C4 2.725 -0.978 2.354
C5 2.088 0.897 0.624
C6 1.885 0.270 -2.135
Cl7 4.025 2.213 -3.947
C8 -0.775 0.594 -3.186
C9 -2.630 -1.106 -1.858
C10 -2.808 -3.829 -2.650
C11 -4.917 -2.021 -3.257
C12 1.553 3.324 1.507
C13 1.636 3.872 4.068
H14 3.305 -1.901 6.297
H15 3.149 -2.863 1.689
H16 2.523 -1.660 -2.445
H17 -0.746 0.155 -5.201
H18 -1.335 2.572 -3.000
H19 -2.884 -0.733 0.136
H20 -3.141 -5.238 -1.214
H21 -1.615 -4.438 -4.195
H22 -5.131 -1.432 -5.201
H23 -6.661 -2.211 -2.220
H24 1.095 4.807 0.174
H25 1.234 5.741 4.781

Bonds of each atom but hydrogen, with their lengths:
F1: C2 2.539
C2: F1 2.539, C3 2.608, C13 2.618
C3: C2 2.608, C4 2.631, H14 2.040
C4: C3 2.631, C5 2.630, H15 2.043
C5: C4 2.630, C6 2.837, C12 2.637
C6: C5 2.837, Cl7 3.411, C8 2.878, H16 2.056
Cl7: C6 3.411
C8: C6 2.878, C9 2.845, H17 2.062, H18 2.064
C9: C8 2.845, C10 2.841, C11 2.833, H19 2.044
C10: C9 2.841, C11 2.843, H20 2.039, H21 2.045
C11: C9 2.833, C10 2.843, H22 2.043, H23 2.038
C12: C5 2.637, C13 2.620, H24 2.046
C13: C2 2.618, C12 2.620, H25 2.040

Aromatic bonds: C2:C3, C2:C13, C3:C4, C4:C5, C5:C12, C12:C13

SMILES: Fc1ccc([C@H](Cl)CC2CC2)cc1

atom x y z
C1 1.117 5.413 -0.360
C2 -1.075 5.017 0.800
C3 -1.503 2.969 2.743
C4 -2.204 4.207 5.229
O5 -1.215 3.685 7.212
N6 0.600 1.318 3.132
C7 0.974 -0.750 1.591
C8 -0.105 -1.130 -0.680
C9 0.409 -3.316 -2.224
C10 -0.522 -4.065 -4.506
C11 0.684 -6.413 -5.096
C12 2.254 -6.915 -3.140
O13 2.116 -5.047 -1.367
H14 2.733 4.230 0.035
H15 1.319 6.909 -1.733
H16 -2.704 6.187 0.378
H17 -3.191 1.891 2.159
H18 -3.697 5.654 5.111
H19 1.042 1.094 4.969
H20 2.313 -2.110 2.321
H21 -1.402 0.232 -1.480
H22 -1.901 -3.063 -5.615
H23 0.418 -7.566 -6.748
H24 3.538 -8.429 -2.729

Bonds of each atom but hydrogen, with their lengths:
C1: C2 2.511, H14 2.041, H15 2.041
C2: C1 2.511, C3 2.855, H16 2.050
C3: C2 2.855, C4 2.864, N6 2.702, H17 2.086
C4: C3 2.864, O5 2.277, H18 2.082
O5: C4 2.277
N6: C3 2.702, C7 2.606, H19 1.903
C7: N6 2.606, C8 2.543, H20 2.043
C8: C7 2.543, C9 2.725, H21 2.044
C9: C8 2.725, C10 2.576, O13 2.578
C10: C9 2.576, C11 2.705, H22 2.034
C11: C10 2.705, C12 2.558, H23 2.032
C12: C11 2.558, O13 2.579, H24 2.027
O13: C9 2.578, C12 2.579

Double bonds: C1=C2, C4=O5, C7=C8
Aromatic bonds: C9:C10, C9:O13, C10:C11, C11:C12, C12:O13

SMILES: C=C[C@H](C=O)N/C=C/c1ccco1

atom x y z
C1 -6.679 0.764 1.486
N2 -4.513 2.405 1.801
C3 -4.596 4.091 3.956
C4 -2.171 1.497 1.054
C5 0.080 2.623 1.890
C6 2.410 1.744 1.058
C7 2.621 -0.286 -0.607
P8 5.762 -1.312 -1.589
C9 5.365 -1.382 -5.042
C10 5.554 -4.726 -0.971
C11 0.374 -1.422 -1.406
C12 -1.966 -0.575 -0.601
H13 -7.005 0.362 -0.506
H14 -8.346 1.726 2.204
H15 -6.470 -1.036 2.489
H16 -3.551 5.818 3.566
H17 -3.815 3.230 5.672
H18 -6.549 4.611 4.311
H19 0.034 4.192 3.190
H20 4.110 2.658 1.735
H21 7.061 -2.184 -5.898
H22 5.141 0.541 -5.739
H23 3.735 -2.499 -5.623
H24 5.448 -5.045 1.060
H25 7.258 -5.642 -1.677
H26 3.913 -5.590 -1.868
H27 0.433 -3.021 -2.685
H28 -3.637 -1.534 -1.268

Bonds of each atom but hydrogen, with their lengths:
C1: N2 2.736, H13 2.058, H14 2.054, H15 2.071
N2: C1 2.736, C3 2.737, C4 2.621
C3: N2 2.737, H16 2.056, H17 2.073, H18 2.052
C4: N2 2.621, C5 2.652, C12 2.660
C5: C4 2.652, C6 2.626, H19 2.038
C6: C5 2.626, C7 2.634, H20 2.045
C7: C6 2.634, P8 3.447, C11 2.642
P8: C7 3.447, C9 3.476, C10 3.476
C9: P8 3.476, H21 2.062, H22 2.058, H23 2.060
C10: P8 3.476, H24 2.059, H25 2.059, H26 2.060
C11: C7 2.642, C12 2.616, H27 2.048
C12: C4 2.660, C11 2.616, H28 2.039

Aromatic bonds: C4:C5, C4:C12, C5:C6, C6:C7, C7:C11, C11:C12

SMILES: CN(C)c1ccc(P(C)C)cc1

atom x y z
C1 6.837 -2.378 3.053
C2 5.494 -0.781 2.138
C3 3.796 1.044 0.957
C4 1.137 -0.049 0.614
O5 0.148 -0.342 3.051
O6 1.230 -2.377 -0.663
C7 -0.489 1.731 -0.985
C8 -3.185 0.848 -1.210
C9 -4.932 1.619 0.447
C10 -3.796 -0.930 -3.330
H11 8.039 -3.750 3.888
H12 3.669 2.744 2.111
H13 4.534 1.563 -0.893
H14 -1.619 -0.748 2.860
H15 2.333 -3.459 0.303
H16 -0.428 3.583 -0.084
H17 0.373 1.882 -2.850
H18 -6.865 0.966 0.327
H19 -4.474 2.949 1.929
H20 -5.767 -1.511 -3.269
H21 -3.442 -0.011 -5.143
H22 -2.590 -2.593 -3.247

Bonds of each atom but hydrogen, with their lengths:
C1: C2 2.278, H11 2.006
C2: C1 2.278, C3 2.758
C3: C2 2.758, C4 2.895, H12 2.059, H13 2.058
C4: C3 2.895, O5 2.646, O6 2.657, C7 2.893
O5: C4 2.646, H14 1.823
O6: C4 2.657, H15 1.822
C7: C4 2.893, C8 2.846, H16 2.060, H17 2.060
C8: C7 2.846, C9 2.528, C10 2.834
C9: C8 2.528, H18 2.044, H19 2.043
C10: C8 2.834, H20 2.056, H21 2.063, H22 2.056

Double bond: C8=C9
Triple bond: C1#C2

SMILES: C#CCC(O)(O)CC(=C)C